**Calculated reaction thermochemistry (gas phase, 298.15 K, ±2 kJ/mol)**

reaction	type	reaction enthalpy (kJ/mol)
O=[N+]([O-])OCC1CCC1 + C (methane) ⇌ CC1CCC1 (methylcyclobutane) + CO[N+](=O)[O-] (methyl nitrate)	exchange of groups with methane	22.7
O=[N+]([O-])OCCO + ClCl (chlorine) ⇌ O=[N+]([O-])OC(Cl)CO + Cl (hydrogen chloride)	chlorination of a saturated carbon	-121.6